Conformers, computed (gas phase, atoms numbered as in the SMILES, hydrogens last, ±0.4 kJ/mol)

**CCO[C@H](Cc1cnc(F)[nH]1)c1ccc(F)cc1**

conformer: shape | energy above the lowest (kJ/mol)
1: C1-C2-O3-C4 178°; C2-O3-C4-C5 -169°; O3-C4-C5-C6 65°; C4-C5-C6-C7 126°; O3-C4-C12-C13 -140°; hydrogen bond N11-H···O3 2.24 Å | 0.0
2: C1-C2-O3-C4 -179°; C2-O3-C4-C5 -167°; O3-C4-C5-C6 -61°; C4-C5-C6-C7 -120°; O3-C4-C12-C13 -142°; hydrogen bond N11-H···O3 2.28 Å | 0.1
3: C1-C2-O3-C4 78°; C2-O3-C4-C5 -169°; O3-C4-C5-C6 -61°; C4-C5-C6-C7 -120°; O3-C4-C12-C13 -142°; hydrogen bond N11-H···O3 2.27 Å | 5.5
4: C1-C2-O3-C4 -93°; C2-O3-C4-C5 -163°; O3-C4-C5-C6 63°; C4-C5-C6-C7 125°; O3-C4-C12-C13 -132°; hydrogen bond N11-H···O3 2.24 Å | 9.5

**CCO[C@H](Cc1ncsn1)[C@H]1C[C@H](NO)CCS1**

1: C1-C2-O3-C4 -180°; C2-O3-C4-C5 -114°; O3-C4-C5-C6 62°; C4-C5-C6-N7 69°; O3-C4-C11-C12 167°; C4 on C11 axial; N14 on C13 equatorial | 0.0
2: C1-C2-O3-C4 -168°; C2-O3-C4-C5 84°; O3-C4-C5-C6 -73°; C4-C5-C6-N7 -69°; O3-C4-C11-C12 -176°; C4 on C11 equatorial; N14 on C13 axial | 3.6
3: C1-C2-O3-C4 70°; C2-O3-C4-C5 -108°; O3-C4-C5-C6 169°; C4-C5-C6-N7 -63°; O3-C4-C11-C12 -70°; C4 on C11 axial; N14 on C13 equatorial | 4.1
4: C1-C2-O3-C4 -177°; C2-O3-C4-C5 68°; O3-C4-C5-C6 149°; C4-C5-C6-N7 134°; O3-C4-C11-C12 -170°; C4 on C11 equatorial; N14 on C13 axial | 7.8